# Enthalpies of isomers, computed (gas phase, 298.15 K, from a machine-learned potential, ±0.011 eV)

## C10H12N2O

isomer: enthalpy above the lowest of these (eV)
O/N=C/c1ccc2c(n1)CCCC2: 0.000
O/N=C\c1ccc2c(n1)CCCC2: 0.017

## C8H16O2Si

CO/C=C\[C@@H](C=O)[Si](C)(C)C: 0.000
CO/C=C/[C@@H](C=O)[Si](C)(C)C: 0.046

## C16H23NO4S

CC(=O)[C@@H]1CC[C@@H]2NCO[C@@H](C(=O)O[C@@]34C[C@@H]3CCCS4)[C@H]21: 0.000
CC(=O)[C@@H]1CC[C@@H]2NCO[C@@H](C(=O)O[C@]34C[C@H]3CCCS4)[C@H]21: 0.067
CC(=O)[C@@H]1CC[C@@H]2NCO[C@H](C(=O)O[C@@]34C[C@@H]3CCCS4)[C@H]21: 0.113
CC(=O)[C@@H]1CC[C@@H]2NCO[C@@H](C(=O)O[C@@]34C[C@H]3CCCS4)[C@H]21: 1.039

## C9H9NOS

O=C[C@@H](/C=C\S)c1ccncc1: 0.000
O=C[C@@H](/C=C/S)c1ccncc1: 0.038

## C7H11BrF3N3O2

CN1CN[C@@H](Br)[C@H](C(F)(F)F)[C@@H]([N+](=O)[O-])C1: 0.000
CN1CN[C@@H](Br)[C@H](C(F)(F)F)[C@H]([N+](=O)[O-])C1: 0.069
CN1CN[C@@H](Br)[C@@H](C(F)(F)F)[C@H]([N+](=O)[O-])C1: 0.195
CN1CN[C@@H](Br)[C@@H](C(F)(F)F)[C@@H]([N+](=O)[O-])C1: 0.296

## C16H24N2OSi

C#C[C@@H]1C[C@H]([Si](C)(C)CN)O[C@H]1N(C)c1ccccc1: 0.000
C#C[C@@H]1C[C@@H]([Si](C)(C)CN)O[C@H]1N(C)c1ccccc1: 0.029
C#C[C@@H]1C[C@H]([Si](C)(C)CN)O[C@@H]1N(C)c1ccccc1: 0.042
C#C[C@@H]1C[C@@H]([Si](C)(C)CN)O[C@@H]1N(C)c1ccccc1: 0.087